**Heats of reaction, computed (isolated molecules, 298.15 K, machine-learned potential, ±0.8 kcal/mol)**

| reaction | type | ΔH (kcal/mol) |
| --- | --- | --- |
| CS(=O)(=O)CNC(=O)C(N)O + ClCl → CS(=O)(=O)C(Cl)NC(=O)C(N)O + Cl | chlorination of a saturated carbon | -24.3 |
| CS(=O)(=O)CNC(=O)C(N)O → CS(=O)(=O)CNC(=O)C(N)=O + [H][H] | loss of hydrogen from the alcohol | 2.8 |
| CS(=O)(=O)CNC(=O)C(N)O + C → CC(N)O + CS(=O)(=O)CNC=O | exchange of groups with methane | 10.7 |
| CS(=O)(=O)CNC(=O)C(N)O + O → CS(=O)(=O)CN + NC(O)C(=O)O | hydrolysis of the C(=O)-N bond | 8.9 |
| CS(=O)(=O)CNC(=O)C(N)O + ClCl → NC(O)C(=O)NCS(=O)(=O)CCl + Cl | chlorination of a saturated carbon | -22.3 |
| CS(=O)(=O)CNC(=O)C(N)O + C → CC(=O)NCS(C)(=O)=O + NCO | exchange of groups with methane | 8.5 |
| CS(=O)(=O)CNC(=O)C(N)S + O → CS(=O)(=O)CN + NC(S)C(=O)O | hydrolysis of the C(=O)-N bond | 7.8 |
| CS(=O)(=O)CNC(=O)C(N)S + C → CC(=O)NCS(C)(=O)=O + NCS | exchange of groups with methane | 5.1 |
| CS(=O)(=O)CNC(=O)C(N)S + C → CC(N)S + CS(=O)(=O)CNC=O | exchange of groups with methane | 8.9 |
| CS(=O)(=O)CNC(=O)C(N)S + ClCl → CS(=O)(=O)C(Cl)NC(=O)C(N)S + Cl | chlorination of a saturated carbon | -24.2 |
| CS(=O)(=O)CNC(=O)C(N)S + ClCl → NC(S)C(=O)NCS(=O)(=O)CCl + Cl | chlorination of a saturated carbon | -21.8 |
| CS(=O)(=O)CNC(=O)C(N)S(C)(=O)=O + ClCl → CS(=O)(=O)C(N)C(=O)NCS(=O)(=O)CCl + Cl | chlorination of a saturated carbon | -20.4 |
| CS(=O)(=O)CNC(=O)C(N)S(C)(=O)=O + C → CC(=O)NCS(C)(=O)=O + CS(=O)(=O)CN | exchange of groups with methane | 6.1 |
| CS(=O)(=O)CNC(=O)C(N)S(C)(=O)=O + O → CS(=O)(=O)C(N)C(=O)O + CS(=O)(=O)CN | hydrolysis of the C(=O)-N bond | 10.6 |
| CS(=O)(=O)CNC(=O)C(N)S(C)(=O)=O + C → CC(N)S(C)(=O)=O + CS(=O)(=O)CNC=O | exchange of groups with methane | 9.1 |
| CS(=O)(=O)CNC(=O)C(N)S(C)(=O)=O + ClCl → CS(=O)(=O)CNC(=O)C(N)(Cl)S(C)(=O)=O + Cl | chlorination of a saturated carbon | -24.0 |
| CS(=O)(=O)CNC(=O)C(N)[N+](=O)[O-] + C → CC(N)[N+](=O)[O-] + CS(=O)(=O)CNC=O | exchange of groups with methane | 3.7 |
| CS(=O)(=O)CNC(=O)C(N)[N+](=O)[O-] + 3 [H][H] → CS(=O)(=O)CNC(=O)C(N)N + 2 O | reduction of the nitro group with hydrogen | -108.8 |
| CS(=O)(=O)CNC(=O)C(N)[N+](=O)[O-] + O → CS(=O)(=O)CN + NC(C(=O)O)[N+](=O)[O-] | hydrolysis of the C(=O)-N bond | 8.5 |
| CS(=O)(=O)CNC(=O)C(N)[N+](=O)[O-] + C → CC(=O)NCS(C)(=O)=O + NC[N+](=O)[O-] | exchange of groups with methane | 3.0 |
| CS(=O)(=O)CNC(=O)C(N)[N+](=O)[O-] + ClCl → CS(=O)(=O)C(Cl)NC(=O)C(N)[N+](=O)[O-] + Cl | chlorination of a saturated carbon | -23.1 |
| CS(=O)(=O)CNC(=O)C(N)[N+](=O)[O-] + ClCl → CS(=O)(=O)CNC(=O)C(N)(Cl)[N+](=O)[O-] + Cl | chlorination of a saturated carbon | -23.2 |
| CS(=O)C(N)C(=O)NCc1ccc(C#N)cc1 + ClCl → CS(=O)C(N)C(=O)NC(Cl)c1ccc(C#N)cc1 + Cl | chlorination of a saturated carbon | -30.4 |
| CS(=O)C(N)C(=O)NCc1ccc(C#N)cc1 + O → CS(=O)C(N)C(=O)O + N#Cc1ccc(CN)cc1 | hydrolysis of the C(=O)-N bond | 8.6 |
| CS(=O)C(N)C(=O)NCc1ccc(C#N)cc1 + O[N+](=O)[O-] → CS(=O)C(N)C(=O)NCc1ccc(C#N)cc1[N+](=O)[O-] + O | nitration of the aromatic ring with nitric acid | -22.6 |
| CS(=O)C(N)C(=O)NCc1ccc(C#N)cc1 + C → CNC(=O)C(N)S(C)=O + Cc1ccc(C#N)cc1 | exchange of groups with methane | 3.0 |
| CS(=O)C(N)C(=O)NCc1ccc(C#N)cc1 + O → CS(=O)C(N)C(=O)NCc1ccc(C(N)=O)cc1 | addition of water to the C≡N bond | -19.2 |
| CS(=O)C(N)C(=O)NCc1ccc(C#N)cc1 + ClCl → CS(=O)C(N)C(=O)NCc1ccc(C#N)cc1Cl + Cl | chlorination of the aromatic ring | -28.6 |
| CS(=O)C(N)C(=O)NCc1ccc(C#N)cc1 + C → C#N + Cc1ccc(CNC(=O)C(N)S(C)=O)cc1 | exchange of groups with methane | 7.1 |
| CS(=O)C(N)C(=O)NCc1ccc(C#N)cc1 + ClCl → CS(=O)C(N)(Cl)C(=O)NCc1ccc(C#N)cc1 + Cl | chlorination of a saturated carbon | -29.5 |
| CS(=O)C(N)C(=O)NCc1ccco1 + ClCl → CS(=O)C(N)C(=O)NCc1ccc(Cl)o1 + Cl | chlorination of the aromatic ring | -25.1 |
| CS(=O)C(N)C(=O)NCc1ccco1 + ClCl → NC(C(=O)NCc1ccco1)S(=O)CCl + Cl | chlorination of a saturated carbon | -21.0 |
| CS(=O)C(N)C(=O)NCc1ccco1 + O → CS(=O)C(N)C(=O)O + NCc1ccco1 | hydrolysis of the C(=O)-N bond | 9.5 |
| CS(=O)C(N)C(=O)NCc1ccco1 + O[N+](=O)[O-] → CS(=O)C(N)C(=O)NCc1occc1[N+](=O)[O-] + O | nitration of the aromatic ring with nitric acid | -25.4 |
| CS(=O)C(N)C(=O)NCc1ccco1 + O[N+](=O)[O-] → CS(=O)C(N)C(=O)NCc1ccc([N+](=O)[O-])o1 + O | nitration of the aromatic ring with nitric acid | -24.3 |
| CS(=O)C(N)C(=O)NCc1ccco1 + C → CC(N)S(C)=O + O=CNCc1ccco1 | exchange of groups with methane | 12.7 |
| CS(=O)C(N)C(=O)NCc1ccco1 + ClCl → CS(=O)C(N)C(=O)NCc1cc(Cl)co1 + Cl | chlorination of the aromatic ring | -25.2 |
| CS(=O)C(N)C(=O)NCc1ccco1 + ClCl → CS(=O)C(N)(Cl)C(=O)NCc1ccco1 + Cl | chlorination of a saturated carbon | -26.0 |
| CS(=O)CNC(=O)C(N)C(=O)O + C → CC(=O)NCS(C)=O + NCC(=O)O | exchange of groups with methane | 6.8 |
| CS(=O)CNC(=O)C(N)C(=O)O + ClCl → CS(=O)CNC(=O)C(N)(Cl)C(=O)O + Cl | chlorination of a saturated carbon | -24.0 |
| CS(=O)CNC(=O)C(N)C(=O)O + ClCl → NC(C(=O)O)C(=O)NCS(=O)CCl + Cl | chlorination of a saturated carbon | -24.3 |
| CS(=O)CNC(=O)C(N)C(=O)O + O → CS(=O)CN + NC(C(=O)O)C(=O)O | hydrolysis of the C(=O)-N bond | 8.8 |
| CS(=O)CNC(=O)C(N)C(=O)O → CS(=O)CNC(=O)CN + O=C=O | loss of carbon dioxide | -3.9 |
| CS(=O)CNC(=O)C(N)C(=O)O + CO → COC(=O)C(N)C(=O)NCS(C)=O + O | esterification with methanol | -3.2 |
| CS(=O)CNC(=O)C(N)C(=O)O + C → CC(N)C(=O)NCS(C)=O + O=CO | exchange of groups with methane | 11.3 |
| CS(=O)CNC(=O)C(N)C(=O)O + CN → CNC(=O)C(N)C(=O)NCS(C)=O + O | condensation of the acid with methylamine | -8.7 |
| CS(=O)CNC(=O)C(N)c1ccco1 + O[N+](=O)[O-] → CS(=O)CNC(=O)C(N)c1occc1[N+](=O)[O-] + O | nitration of the aromatic ring with nitric acid | -28.6 |
| CS(=O)CNC(=O)C(N)c1ccco1 + ClCl → CS(=O)CNC(=O)C(N)c1cc(Cl)co1 + Cl | chlorination of the aromatic ring | -23.4 |
| CS(=O)CNC(=O)C(N)c1ccco1 + ClCl → NC(C(=O)NCS(=O)CCl)c1ccco1 + Cl | chlorination of a saturated carbon | -23.8 |
| CS(=O)CNC(=O)C(N)c1ccco1 + ClCl → CS(=O)CNC(=O)C(N)(Cl)c1ccco1 + Cl | chlorination of a saturated carbon | -31.9 |
| CS(=O)CNC(=O)C(N)c1ccco1 + C → CS(=O)CNC(=O)CN + Cc1ccco1 | exchange of groups with methane | 3.0 |
| CS(=O)CNC(=O)C(N)c1ccco1 + O → CS(=O)CN + NC(C(=O)O)c1ccco1 | hydrolysis of the C(=O)-N bond | 8.6 |
| CS(=O)CNC(=O)C(N)c1ccco1 + ClCl → CS(=O)CNC(=O)C(N)c1occc1Cl + Cl | chlorination of the aromatic ring | -26.6 |
| CS(=O)CNC(=O)C(N)c1ccco1 + O[N+](=O)[O-] → CS(=O)CNC(=O)C(N)c1ccc([N+](=O)[O-])o1 + O | nitration of the aromatic ring with nitric acid | -26.0 |
| CSC(N)C(=O)NCC(C)(C)C + OO → CS(=O)C(N)C(=O)NCC(C)(C)C + O | oxidation of the sulfur atom with hydrogen peroxide | -54.9 |
| CSC(N)C(=O)NCC(C)(C)C + O → CC(C)(C)CN + CSC(N)C(=O)O | hydrolysis of the C(=O)-N bond | 10.1 |
| CSC(N)C(=O)NCC(C)(C)C + C → CC(C)(C)CNC=O + CSC(C)N | exchange of groups with methane | 9.5 |
| CSC(N)C(=O)NCC(C)(C)C + C → CC(C)C + CCNC(=O)C(N)SC | exchange of groups with methane | 6.3 |
| CSC(N)C(=O)NCC(C)(C)C + ClCl → CSC(N)(Cl)C(=O)NCC(C)(C)C + Cl | chlorination of a saturated carbon | -28.8 |
| CSC(N)C(=O)NCC(C)(C)C + ClCl → CC(C)(C)CNC(=O)C(N)SCCl + Cl | chlorination of a saturated carbon | -26.7 |
| CSC(N)C(=O)NCC(N)=O + O → CSC(N)C(=O)NCC(=O)O + N | hydrolysis of the C(=O)-N bond | 3.5 |
| CSC(N)C(=O)NCC(N)=O + O → CSC(N)C(=O)O + NCC(N)=O | hydrolysis of the C(=O)-N bond | 7.6 |
| CSC(N)C(=O)NCC(N)=O + C → CC(=O)NCC(N)=O + CSCN | exchange of groups with methane | 5.1 |
| CSC(N)C(=O)NCC(N)=O + ClCl → NC(=O)CNC(=O)C(N)SCCl + Cl | chlorination of a saturated carbon | -27.1 |
| CSC(N)C(=O)NCC(N)=O + C → CCNC(=O)C(N)SC + NC=O | exchange of groups with methane | 8.9 |
| CSC(N)C(=O)NCC(N)=O + OO → CS(=O)C(N)C(=O)NCC(N)=O + O | oxidation of the sulfur atom with hydrogen peroxide | -57.0 |
| CSC(N)C(=O)NCC(N)=O + ClCl → CSC(N)(Cl)C(=O)NCC(N)=O + Cl | chlorination of a saturated carbon | -29.4 |
| CSC(N)C(=O)NCC=O + OO → CSC(N)C(=O)NCC(=O)O + O | oxidation of the C(=O)-H group with hydrogen peroxide | -87.1 |
| CSC(N)C(=O)NCC=O + CO → COC(O)CNC(=O)C(N)SC | addition of methanol to the carbonyl group | -13.5 |
| CSC(N)C(=O)NCC=O + C → CSC(C)N + O=CCNC=O | exchange of groups with methane | 8.0 |
| CSC(N)C(=O)NCC=O + O → CSC(N)C(=O)NCC(O)O | hydration of the carbonyl group | -9.2 |
| CSC(N)C(=O)NCC=O + [H][H] → CSC(N)C(=O)NCCO | hydrogenation of the C=O bond | -19.7 |
| CSC(N)C(=O)NCC=O + C#N → CSC(N)C(=O)NCC(O)C#N | addition of hydrogen cyanide to the carbonyl group | -15.2 |
| CSC(N)C(=O)NCC=O + C → C=O + CCNC(=O)C(N)SC | exchange of groups with methane | 9.7 |
| CSC(N)C(=O)NCC=O + CN → CN=CCNC(=O)C(N)SC + O | imine formation with methylamine | -4.5 |
| CSC(N)C(=O)NCCN + ClCl → CSC(N)C(=O)NC(Cl)CN + Cl | chlorination of a saturated carbon | -34.0 |
| CSC(N)C(=O)NCCN + C → CCN + CNC(=O)C(N)SC | exchange of groups with methane | 4.3 |
| CSC(N)C(=O)NCCN + OO → CS(=O)C(N)C(=O)NCCN + O | oxidation of the sulfur atom with hydrogen peroxide | -56.9 |
| CSC(N)C(=O)NCCN + ClCl → NCCNC(=O)C(N)SCCl + Cl | chlorination of a saturated carbon | -27.4 |
| CSC(N)C(=O)NCCN + O → CSC(N)C(=O)O + NCCN | hydrolysis of the C(=O)-N bond | 7.8 |
| CSC(N)C(=O)NCCN + C → CCNC(=O)C(N)SC + CN | exchange of groups with methane | 4.3 |